**Acidities, computed (gas phase, 298.15 K, ±0.6 kcal/mol)**

COC(=O)c1ccnc(N)c1

ion formed	atom	deprotonation enthalpy (kcal/mol)
COC(=O)c1ccnc([NH-])c1	N	356.9

COC(=O)c1ccnc(NC(C)=O)c1

ion formed	atom	deprotonation enthalpy (kcal/mol)
COC(=O)c1ccnc([N-]C(C)=O)c1	N	346.9
[CH2-]C(=O)Nc1cc(C(=O)OC)ccn1	C	361.5